Isomers, computed (gas phase, 298.15 K, ±0.2 kcal/mol):

C10H21N3OS2

isomer	enthalpy above the lowest of these (kcal/mol)
CCO[C@]1(S)[C@H](N(C)[C@@H]2CCSC2)N[C@H]1N	2.2
CCO[C@]1(S)[C@H](N(C)[C@H]2CCSC2)N[C@H]1N	3.0
CCO[C@]1(S)[C@@H](N)N[C@H]1N(C)[C@H]1CCSC1	0.0
CCO[C@]1(S)[C@H](N)N[C@@H]1N(C)[C@@H]1CCSC1	2.3

C9H13ClO

isomer	enthalpy above the lowest of these (kcal/mol)
CC(=O)C/C=C\[C@H]1C[C@@H]1CCl	0.4
CC(=O)C/C=C/[C@H]1C[C@@H]1CCl	0.4
CC(=O)C/C=C/[C@H]1C[C@H]1CCl	0.0
CC(=O)C/C=C\[C@H]1C[C@H]1CCl	1.9

C9H16N2O2Si

isomer	enthalpy above the lowest of these (kcal/mol)
CNc1ccc([Si](C)(C)C/C=N/O)o1	1.1
CNc1ccc([Si](C)(C)C/C=N\O)o1	0.0